# Enthalpies of isomers (calculated, isolated molecules, 298.15 K)

## C14H19N3O2S (±0.3 kcal/mol)

| isomer | ΔH relative to the lowest isomer listed (kcal/mol) |
| --- | --- |
| O=C([C@@H]1CC[C@H]2CSC[C@H]21)N(CCO)c1ccncn1 | 0.0 |
| O=C([C@@H]1CC[C@@H]2CSC[C@@H]21)N(CCO)c1ccncn1 | 2.7 |
| O=C([C@@H]1CC[C@@H]2CSC[C@H]21)N(CCO)c1ccncn1 | 5.4 |
| O=C([C@@H]1CC[C@H]2CSC[C@@H]21)N(CCO)c1ccncn1 | 6.3 |

## C10H17N3O4SSi (±0.3 kcal/mol)

| isomer | ΔH relative to the lowest isomer listed (kcal/mol) |
| --- | --- |
| C[Si](C)(C)Nc1c(O)cc(S(C)(=O)=O)nc1/C=N/O | 0.0 |
| C[Si](C)(C)Nc1c(O)cc(S(C)(=O)=O)nc1/C=N\O | 2.7 |

## C5H7F3O (±0.4 kcal/mol)

| isomer | ΔH relative to the lowest isomer listed (kcal/mol) |
| --- | --- |
| OCC/C=C/C(F)(F)F | 0.0 |
| CO/C=C/CC(F)(F)F | 3.9 |
| COC/C=C/C(F)(F)F | 10.3 |
| FCCO/C=C/C(F)F | 20.1 |
| FC/C=C/OCC(F)F | 20.2 |

## C11H16N2O4 (±0.7 kcal/mol)

| isomer | ΔH relative to the lowest isomer listed (kcal/mol) |
| --- | --- |
| CO[C@@H]1OC[C@H](CC(=O)c2c[nH]cn2)[C@H]1OC | 0.0 |
| CN(C)[C@@H](O)[C@@H](O)Cc1ccc([N+](=O)[O-])cc1 | 42.2 |
| CO[C@@](O)(Cc1ccc([N+](=O)[O-])cc1)N(C)C | 46.2 |
| CO[C@@](O)(CN(C)C)c1ccc([N+](=O)[O-])cc1 | 48.8 |